**Geometry and vibrations of C[Si](C)(C)/C=C/c1ccco1, C9H14OSi, calculated (gas phase, Å, at the energy minimum)**

Harmonic vibrations (cm^-1): 36, 58, 79, 114, 152, 162, 171, 177, 184, 189, 220, 256, 305, 340, 426, 606, 620, 657, 676, 700, 702, 721, 740, 750, 760, 804, 807, 844, 863, 867, 880, 889, 899, 948, 1011, 1032, 1105, 1186, 1206, 1262, 1286, 1287, 1293, 1297, 1332, 1428, 1458, 1461, 1462, 1470, 1471, 1479, 1519, 1590, 1669, 3027, 3027, 3028, 3108, 3109, 3111, 3112, 3114, 3115, 3121, 3154, 3256, 3267, 3290
Zero-point energy: 128.3 kcal/mol
Entropy at 298.15 K (vibrations below 60 cm^-1 counted as 60): 482.7 J/(mol K)
Rotational constants (GHz): 2.300, 0.393, 0.375

25
C9H14OSi
C 4.109 -0.750 -0.880
C 2.779 0.468 -2.176
C -2.465 1.056 -0.469
O 2.880 -0.738 -0.301
H 4.867 -1.306 -0.359
H -2.524 -2.189 0.044
H -1.243 0.281 3.271
C 4.109 -0.031 -2.029
H -2.455 0.564 -1.442
H 2.389 1.082 -2.969
H -1.225 1.837 2.444
C 0.111 -0.307 0.387
H 0.125 0.813 -1.406
H 4.947 0.124 -2.684
H 0.741 -0.913 1.035
H -2.761 1.045 2.808
C 2.071 0.012 -1.103
Si -1.666 -0.004 0.845
H -3.611 -1.486 1.244
H -2.115 -2.265 1.756
H -1.957 2.017 -0.569
C 0.692 0.199 -0.715
H -3.505 1.259 -0.210
C -2.563 -1.638 0.984
C -1.730 0.872 2.495